Calculated conformers of CC(C)(C)/C(CS(C)(=O)=O)=N/O (gas phase, atoms numbered as in the SMILES, hydrogens last, machine-learned potential, ±0.4 kJ/mol)

conformer: shape | energy above the lowest (kJ/mol)
1: C1-C2-C5-C6 -15°; C2-C5-C6-S7 -85°; C5-C6-S7-C8 -58°; C5-N11-O12-H27 175° | 0.0
2: C1-C2-C5-C6 -65°; C2-C5-C6-S7 -101°; C5-C6-S7-C8 -61°; C5-N11-O12-H27 175° | 1.9
3: C1-C2-C5-C6 -53°; C2-C5-C6-S7 100°; C5-C6-S7-C8 108°; C5-N11-O12-H27 -179° | 1.9
4: C1-C2-C5-C6 173°; C2-C5-C6-S7 -101°; C5-C6-S7-C8 -82°; C5-N11-O12-H27 176° | 2.2